Computed conformers (gas phase, atoms numbered as in the SMILES, hydrogens last, from a machine-learned potential, ±0.1 kcal/mol)

CC(=O)NCNC(=O)NCCl:

conformer: shape | energy above the lowest (kcal/mol)
1: C1-C2-N4-C5 172°; C2-N4-C5-N6 -63°; N4-C5-N6-C7 -68°; C5-N6-C7-O8 -13°; N6-C7-N9-C10 -165° | 0.00
2: C1-C2-N4-C5 173°; C2-N4-C5-N6 -65°; N4-C5-N6-C7 -67°; C5-N6-C7-O8 -13°; N6-C7-N9-C10 -164° | 0.02
3: C1-C2-N4-C5 -179°; C2-N4-C5-N6 88°; N4-C5-N6-C7 -108°; C5-N6-C7-O8 -153°; N6-C7-N9-C10 -170°; hydrogen bond N9-H···O3 1.87 Å | 1.45
4: C1-C2-N4-C5 173°; C2-N4-C5-N6 -81°; N4-C5-N6-C7 -71°; C5-N6-C7-O8 3°; N6-C7-N9-C10 2° | 2.33
5: C1-C2-N4-C5 173°; C2-N4-C5-N6 -64°; N4-C5-N6-C7 -67°; C5-N6-C7-O8 -11°; N6-C7-N9-C10 20° | 5.67

CC(=O)NCNC(=O)NCN:

1: C1-C2-N4-C5 172°; C2-N4-C5-N6 -66°; N4-C5-N6-C7 -67°; C5-N6-C7-O8 -12°; N6-C7-N9-C10 170° | 0.00
2: C1-C2-N4-C5 172°; C2-N4-C5-N6 -67°; N4-C5-N6-C7 -66°; C5-N6-C7-O8 -11°; N6-C7-N9-C10 169° | 0.86
3: C1-C2-N4-C5 173°; C2-N4-C5-N6 -67°; N4-C5-N6-C7 -68°; C5-N6-C7-O8 -11°; N6-C7-N9-C10 169° | 0.87
4: C1-C2-N4-C5 -170°; C2-N4-C5-N6 73°; N4-C5-N6-C7 62°; C5-N6-C7-O8 9°; N6-C7-N9-C10 -21°; hydrogen bond N6-H···N11 2.13 Å | 1.00
5: C1-C2-N4-C5 171°; C2-N4-C5-N6 -65°; N4-C5-N6-C7 -66°; C5-N6-C7-O8 -13°; N6-C7-N9-C10 21° | 3.98